Relaxed molecules: calculated positions (Å); atoms in no particular order

Positions:
C1 0.978 1.862 2.735
C2 0.645 -2.335 -2.129
S3 1.899 0.242 0.985
C4 -0.816 -2.028 -0.477
H5 -2.403 1.475 -2.459
O6 0.623 -1.005 -1.853
O7 -1.457 2.497 -0.663
H8 2.992 1.024 3.015
N9 -0.446 0.457 -0.358
H10 0.895 2.487 3.610
C11 2.083 1.119 2.446
C12 -0.059 1.713 1.772
O13 -1.845 0.787 -2.078
H14 -0.388 -4.070 -1.328
H15 1.309 -2.637 -2.918
H16 -1.549 -2.174 0.296
C17 0.300 0.856 0.773
H18 -1.007 2.222 1.801
C19 -0.209 -3.009 -1.321
C20 -0.279 -0.841 -0.846
C21 -1.265 1.359 -1.006

Bonds of each atom but hydrogen, with their lengths:
C1: H10 1.078, C11 1.363, C12 1.423
C2: O6 1.359, H15 1.075, C19 1.355
S3: C11 1.714, C17 1.726
C4: H16 1.075, C19 1.429, C20 1.354
O6: C2 1.359, C20 1.362
O7: C21 1.204
N9: C17 1.412, C20 1.397, C21 1.380
C11: C1 1.363, S3 1.714, H8 1.077
C12: C1 1.423, C17 1.364, H18 1.076
O13: H5 0.964, C21 1.346
C17: S3 1.726, N9 1.412, C12 1.364
C19: C2 1.355, C4 1.429, H14 1.076
C20: C4 1.354, O6 1.362, N9 1.397
C21: O7 1.204, N9 1.380, O13 1.346

Double bond: O7=C21
Aromatic bonds: C1:C11, C1:C12, C2:O6, C2:C19, S3:C11, S3:C17, C4:C19, C4:C20, O6:C20, C12:C17

SMILES: O=C(O)N(c1ccco1)c1cccs1

Atoms in the order of the SMILES: O7, C21, O13, N9, C20, C4, C19, C2, O6, C17, C12, C1, C11, S3

Positions:
F1 -3.599 -1.317 2.155
H2 -0.330 0.597 -2.039
C3 0.540 -0.324 0.377
H4 -0.726 0.952 1.654
C5 -2.451 -0.903 2.702
C6 2.268 0.737 -0.815
H7 0.091 0.550 -3.767
O8 0.836 -1.401 -0.072
S9 1.883 1.339 -2.488
H10 3.040 1.405 -0.444
F11 -2.252 -1.632 3.805
O12 1.173 0.829 0.084
C13 -1.319 -1.077 1.744
F14 -2.618 0.365 3.079
C15 0.435 0.318 -2.762
C16 -0.567 -0.064 1.328
H17 0.700 -0.733 -2.676
H18 -1.140 -2.087 1.403
O19 1.410 2.733 -2.370
H20 2.627 -0.288 -0.896

Bonds of each atom but hydrogen, with their lengths:
F1: C5 1.337
C3: O8 1.204, O12 1.348, C16 1.482
C5: F1 1.337, F11 1.337, C13 1.493, F14 1.333
C6: S9 1.819, H10 1.086, O12 1.420, H20 1.089
O8: C3 1.204
S9: C6 1.819, C15 1.793, O19 1.477
F11: C5 1.337
O12: C3 1.348, C6 1.420
C13: C5 1.493, C16 1.328, H18 1.081
F14: C5 1.333
C15: H2 1.089, H7 1.087, S9 1.793, H17 1.087
C16: C3 1.482, H4 1.079, C13 1.328
O19: S9 1.477

Double bonds: C3=O8, S9=O19, C13=C16

C16=C13 E: C3 and C5 on opposite sides

SMILES: C[S@@](=O)COC(=O)/C=C/C(F)(F)F

Atoms in the order of the SMILES: C15, S9, O19, C6, O12, C3, O8, C16, C13, C5, F14, F11, F1

Positions:
H1 -4.731 -3.870 -4.135
H2 3.191 3.801 2.928
H3 -5.614 -4.168 -2.613
C4 -4.792 -3.627 -3.077
H5 4.978 4.749 1.677
C6 -2.999 -2.784 0.091
O7 -2.187 -3.265 -2.901
C8 -0.194 -0.266 0.411
H9 0.250 -0.347 -0.574
C10 -1.855 -1.964 -0.234
C11 2.927 3.161 2.096
C12 3.683 3.207 0.929
H13 1.969 0.883 -0.859
C14 2.225 1.516 -0.021
H15 -1.789 -1.034 1.657
H16 3.883 2.388 -1.046
C17 4.872 4.116 0.799
H18 1.262 2.287 3.125
H19 -0.169 0.628 2.297
H20 -4.484 -4.234 -0.302
C21 3.310 2.369 -0.128
C22 -1.335 -1.107 0.673
S23 -3.233 -4.151 -2.342
H24 5.790 3.540 0.684
C25 -3.649 -3.663 -0.694
H26 -1.426 -2.050 -1.221
C27 0.313 0.583 1.325
H28 -3.383 -2.675 1.102
H29 4.779 4.760 -0.075
H30 -4.893 -2.554 -2.933
C31 1.463 1.466 1.155
C32 1.836 2.305 2.208

Bonds of each atom but hydrogen, with their lengths:
C4: H1 1.087, H3 1.088, S23 1.801, H30 1.087
C6: C10 1.445, C25 1.346, H28 1.087
O7: S23 1.480
C8: H9 1.083, C22 1.441, C27 1.347
C10: C6 1.445, C22 1.352, H26 1.080
C11: H2 1.082, C12 1.391, C32 1.391
C12: C11 1.391, C17 1.502, C21 1.400
C14: H13 1.081, C21 1.384, C31 1.402
C17: H5 1.088, C12 1.502, H24 1.090, H29 1.090
C21: C12 1.400, C14 1.384, H16 1.082
C22: C8 1.441, C10 1.352, H15 1.086
S23: C4 1.801, O7 1.480, C25 1.768
C25: C6 1.346, H20 1.085, S23 1.768
C27: C8 1.347, H19 1.086, C31 1.460
C31: C14 1.402, C27 1.460, C32 1.397
C32: C11 1.391, H18 1.082, C31 1.397

Double bonds: C6=C25, O7=S23, C8=C27, C10=C22
Aromatic bonds: C11:C12, C11:C32, C12:C21, C14:C21, C14:C31, C31:C32

C27=C8 E: C31 and C22 on opposite sides
C22=C10 E: C8 and C6 on opposite sides
C6=C25 Z: C10 and S23 on the same side

SMILES: Cc1ccc(/C=C/C=C/C=C\[S@@](C)=O)cc1

Atoms in the order of the SMILES: C17, C12, C21, C14, C31, C27, C8, C22, C10, C6, C25, S23, C4, O7, C32, C11

Positions:
H1 -3.516 -0.074 0.730
H2 0.060 -1.390 -0.036
H3 -0.140 0.375 3.184
O4 1.781 -1.073 -1.148
O5 -1.520 -0.394 1.188
C6 -1.236 0.964 1.428
C7 1.999 0.504 -2.859
H8 0.018 2.082 2.750
C9 -0.042 1.068 2.350
C10 1.109 -1.665 -0.041
C11 1.105 -0.124 -1.834
C12 -2.617 -0.537 0.309
H13 -2.101 1.438 1.911
O14 -0.046 0.166 -1.639
H15 -2.396 -0.087 -0.661
H16 2.527 -0.265 -3.418
S17 1.581 0.819 1.574
H18 1.410 1.125 -3.523
H19 -2.791 -1.602 0.183
H20 1.243 -2.743 -0.111
H21 2.743 1.112 -2.347
H22 -1.039 1.484 0.486
S23 1.870 -1.188 1.523

Bonds of each atom but hydrogen, with their lengths:
O4: C10 1.424, C11 1.352
O5: C6 1.408, C12 1.413
C6: O5 1.408, C9 1.512, H13 1.098, H22 1.094
C7: C11 1.498, H16 1.087, H18 1.083, H21 1.089
C9: H3 1.089, C6 1.512, H8 1.092, S17 1.816
C10: H2 1.084, O4 1.424, H20 1.089, S23 1.804
C11: O4 1.352, C7 1.498, O14 1.203
C12: H1 1.095, O5 1.413, H15 1.092, H19 1.086
O14: C11 1.203
S17: C9 1.816, S23 2.028
S23: C10 1.804, S17 2.028

Double bond: C11=O14

SMILES: COCCSSCOC(C)=O

Atoms in the order of the SMILES: C12, O5, C6, C9, S17, S23, C10, O4, C11, C7, O14

Positions:
C1 -0.782 -0.263 -1.964
H2 -1.050 -0.879 0.068
O3 -0.112 0.944 -0.052
C4 1.820 1.649 2.919
H5 1.344 -0.187 -1.723
C6 -0.093 0.365 3.586
C7 1.395 1.604 1.600
H8 -3.300 -0.035 -0.700
H9 2.734 2.170 3.164
H10 1.522 -3.327 0.187
H11 -1.541 -0.946 -2.354
H12 -1.975 2.514 0.367
H13 1.913 -1.602 -3.692
H14 -0.845 0.660 -2.542
Cl15 1.013 0.384 -4.539
C16 1.486 -2.374 -0.320
C17 0.717 -2.184 -1.391
C18 0.216 0.932 1.272
C19 -2.496 0.623 -0.386
C20 -0.538 0.317 2.266
H21 1.959 2.077 0.809
C22 -1.116 0.048 -0.512
H23 1.415 1.058 4.947
C24 -2.767 1.849 0.052
H25 -3.783 2.211 0.100
C26 0.607 -0.881 -2.129
C27 1.081 1.025 3.921
C28 0.939 -1.131 -3.593
H29 0.105 -3.003 -1.762
H30 0.189 -1.759 -4.069
H31 -0.682 -0.114 4.355
H32 2.089 -1.570 0.082
H33 -1.470 -0.173 2.032

Bonds of each atom but hydrogen, with their lengths:
C1: H11 1.093, H14 1.091, C22 1.522, C26 1.529
O3: C18 1.364, C22 1.422
C4: C7 1.387, H9 1.080, C27 1.393
C6: C20 1.394, C27 1.388, H31 1.081
C7: C4 1.387, C18 1.396, H21 1.081
Cl15: C28 1.788
C16: H10 1.080, C17 1.332, H32 1.082
C17: C16 1.332, C26 1.502, H29 1.088
C18: O3 1.364, C7 1.396, C20 1.391
C19: H8 1.085, C22 1.500, C24 1.330
C20: C6 1.394, C18 1.391, H33 1.079
C22: C1 1.522, H2 1.095, O3 1.422, C19 1.500
C24: H12 1.081, C19 1.330, H25 1.080
C26: C1 1.529, H5 1.091, C17 1.502, C28 1.522
C27: C4 1.393, C6 1.388, H23 1.080
C28: H13 1.086, Cl15 1.788, C26 1.522, H30 1.088

Double bonds: C16=C17, C19=C24
Aromatic bonds: C4:C7, C4:C27, C6:C20, C6:C27, C7:C18, C18:C20

C26 [C@@H]: H5, C28, C1 clockwise seen from C17
C22 [C@H]: H2, C19, O3 anticlockwise seen from C1

SMILES: C=C[C@@H](CCl)C[C@H](C=C)Oc1ccccc1

Atoms in the order of the SMILES: C16, C17, C26, C28, Cl15, C1, C22, C19, C24, O3, C18, C7, C4, C27, C6, C20

Positions:
C1 -1.768 -0.534 -2.309
C2 0.903 0.555 0.925
H3 0.273 0.603 3.052
H4 -0.358 1.129 -2.084
H5 -2.284 -0.058 -3.127
N6 -2.168 -1.416 1.144
C7 1.009 0.183 2.385
C8 1.214 -0.473 -0.076
C9 2.027 1.095 1.780
H10 -1.750 -1.614 -2.330
H11 -2.478 1.022 -0.886
H12 1.995 2.143 2.039
C13 -0.589 0.146 -1.691
H14 3.015 0.700 1.594
H15 0.895 -1.463 -1.887
C16 -1.916 0.103 -0.946
C17 0.566 -0.667 -1.230
H18 1.301 -0.832 2.606
H19 0.121 1.254 0.668
H20 2.043 -1.131 0.165
C21 -2.051 -0.744 0.208

Bonds of each atom but hydrogen, with their lengths:
C1: H5 1.078, H10 1.080, C13 1.495, C16 1.512
C2: C7 1.510, C8 1.468, C9 1.512, H19 1.080
N6: C21 1.158
C7: C2 1.510, H3 1.078, C9 1.495, H18 1.079
C8: C2 1.468, C17 1.338, H20 1.085
C9: C2 1.512, C7 1.495, H12 1.080, H14 1.080
C13: C1 1.495, H4 1.084, C16 1.522, C17 1.486
C16: C1 1.512, H11 1.079, C13 1.522, C21 1.438
C17: C8 1.338, C13 1.486, H15 1.083
C21: N6 1.158, C16 1.438

Double bond: C8=C17
Triple bond: N6#C21

C17=C8 Z: C13 and C2 on the same side

SMILES: N#C[C@@H]1C[C@@H]1/C=C\C1CC1

Atoms in the order of the SMILES: N6, C21, C16, C1, C13, C17, C8, C2, C7, C9